Calculated positions (Å) and forces (meV/Å, ±9), a distorted molecule. Atoms in the order of the SMILES, hydrogens last

C[C@@H](CS)OC(=O)CC(=O)O

Energy above the relaxed shape: 399 meV

{"atoms": ["C", "C", "C", "S", "O", "C", "O", "C", "C", "O", "O", "H", "H", "H", "H", "H", "H", "H", "H", "H", "H"],
 "positions": [[-0.045, 0.742, -2.247], [-0.517, -0.212, -1.162], [-0.5, -1.685, -1.606], [-1.7, -2.117, -2.842], [0.393, -0.008, 0.013], [-0.091, -0.341, 1.154], [-1.203, -0.819, 1.372], [0.854, 0.055, 2.233], [0.909, 1.504, 2.494], [0.131, 2.32, 1.977], [1.839, 1.849, 3.348], [-0.678, 0.642, -3.121], [0.965, 0.515, -2.521], [-0.126, 1.768, -1.863], [-1.481, 0.042, -0.822], [-0.658, -2.288, -0.721], [0.517, -1.884, -2.044], [-2.75, -2.023, -2.022], [1.895, -0.293, 1.922], [0.569, -0.469, 3.126], [1.78, 2.789, 3.464]],
 "forces": [[-591.0, 294.0, 916.0], [1180.0, -155.0, -498.0], [1703.0, 602.0, 561.0], [-374.0, 46.0, -327.0], [16.0, -158.0, -3258.0], [-2523.0, -146.0, 1966.0], [1479.0, 303.0, -448.0], [1953.0, -1449.0, -324.0], [-2793.0, 2043.0, -1891.0], [1608.0, -1463.0, 1035.0], [971.0, -635.0, 677.0], [-110.0, -45.0, -58.0], [602.0, -1.0, -137.0], [186.0, -285.0, -265.0], [-1133.0, 297.0, 427.0], [153.0, -284.0, 11.0], [-973.0, -64.0, 435.0], [-100.0, -24.0, -53.0], [-1204.0, 428.0, 584.0], [31.0, -171.0, 542.0], [-79.0, 867.0, 103.0]]}